Relaxed molecules: computed positions (Å); atoms in the order of the SMILES, hydrogens last

**C#CC[C@@H](C=C)C[C@@H](C=C)[C@@H]1CO1**

C4 [C@@H]: H17, C5, C7 clockwise seen from C3
C8 [C@@H]: H23, C9, C11 clockwise seen from C7

atom  x (Å)   y (Å)   z (Å)
C1    -0.949  3.807   -0.707
C2    0.057   3.145   -0.652
C3    1.255   2.309   -0.601
C4    0.932   0.804   -0.589
C5    2.210   0.024   -0.657
C6    2.489   -0.887  -1.588
C7    0.133   0.444   0.667
C8    -0.417  -0.978  0.657
C9    -1.065  -1.383  1.954
C10   -1.310  -0.587  2.995
C11   -1.431  -1.165  -0.445
C12   -1.664  -2.473  -1.056
O13   -0.936  -1.459  -1.756
H14   -1.828  4.400   -0.758
H15   1.833   2.563   0.292
H16   1.884   2.535   -1.462
H17   0.336   0.578   -1.475
H18   2.937   0.233   0.123
H19   1.773   -1.125  -2.363
H20   3.430   -1.418  -1.588
H21   -0.695  1.150   0.775
H22   0.778   0.575   1.541
H23   0.401   -1.677  0.450
H24   -1.374  -2.421  2.009
H25   -1.034  0.458   2.998
H26   -1.796  -0.971  3.880
H27   -2.254  -0.454  -0.440
H28   -2.633  -2.710  -1.474
H29   -1.064  -3.315  -0.730

**C[S@@](=O)/C=N/OC(=O)C[Si](C)(C)C**

C4=N5 E: S2 and O6 on opposite sides

atom  x (Å)   y (Å)   z (Å)
C1    -1.199  0.062   -4.541
S2    -1.894  -1.548  -4.173
O3    -0.967  -2.579  -4.687
C4    -1.625  -1.505  -2.400
N5    -1.529  -0.396  -1.791
O6    -1.374  -0.628  -0.413
C7    -1.269  0.554   0.307
O8    -1.366  1.639   -0.182
C9    -0.957  0.227   1.721
Si10  0.916   0.373   2.026
C11   1.800   -0.565  0.679
C12   1.269   -0.372  3.698
C13   1.366   2.177   1.979
H14   -0.156  0.068   -4.237
H15   -1.764  0.826   -4.013
H16   -1.291  0.181   -5.618
H17   -1.586  -2.482  -1.924
H18   -1.287  -0.782  1.966
H19   -1.466  0.946   2.362
H20   1.594   -0.132  -0.300
H21   1.491   -1.611  0.653
H22   2.880   -0.537  0.835
H23   0.729   0.152   4.487
H24   2.334   -0.311  3.926
H25   0.981   -1.423  3.731
H26   1.048   2.627   1.038
H27   2.443   2.316   2.079
H28   0.882   2.724   2.790